Conformers (calculated, isolated molecules, atoms numbered as in the SMILES, hydrogens last, ±0.1 kcal/mol)

C/C=C/[C@H]1C[C@@H]1Oc1ccccc1:

{"conformer": "1", "shape": "C2-C3-C4-C5 151°; C5-C6-O7-C8 -148°; C6-O7-C8-C9 3°", "relative_energy_kcal_per_mol": 0.00}
{"conformer": "2", "shape": "C2-C3-C4-C5 13°; C5-C6-O7-C8 -151°; C6-O7-C8-C9 -180°", "relative_energy_kcal_per_mol": 0.68}
{"conformer": "3", "shape": "C2-C3-C4-C5 145°; C5-C6-O7-C8 81°; C6-O7-C8-C9 179°", "relative_energy_kcal_per_mol": 0.95}

C/C=C\[C@H]1C[C@H]1Oc1ccccc1:

{"conformer": "1", "shape": "C2-C3-C4-C5 144°; C5-C6-O7-C8 153°; C6-O7-C8-C9 -4°", "relative_energy_kcal_per_mol": 0.00}
{"conformer": "2", "shape": "C2-C3-C4-C5 147°; C5-C6-O7-C8 152°; C6-O7-C8-C9 -2°", "relative_energy_kcal_per_mol": 0.00}
{"conformer": "3", "shape": "C2-C3-C4-C5 143°; C5-C6-O7-C8 -81°; C6-O7-C8-C9 0°", "relative_energy_kcal_per_mol": 0.88}
{"conformer": "4", "shape": "C2-C3-C4-C5 74°; C5-C6-O7-C8 -79°; C6-O7-C8-C9 179°", "relative_energy_kcal_per_mol": 2.09}

C/C=C\[C@H]1C[C@@H]1P(C)C:

{"conformer": "1", "shape": "C2-C3-C4-C5 149°; C5-C6-P7-C8 98°", "relative_energy_kcal_per_mol": 0.00}
{"conformer": "2", "shape": "C2-C3-C4-C5 -122°; C5-C6-P7-C8 91°", "relative_energy_kcal_per_mol": 1.80}
{"conformer": "3", "shape": "C2-C3-C4-C5 55°; C5-C6-P7-C8 -164°", "relative_energy_kcal_per_mol": 1.81}
{"conformer": "4", "shape": "C2-C3-C4-C5 -35°; C5-C6-P7-C8 96°", "relative_energy_kcal_per_mol": 3.64}
{"conformer": "5", "shape": "C2-C3-C4-C5 71°; C5-C6-P7-C8 -38°", "relative_energy_kcal_per_mol": 3.92}